## Bonds broken and formed, calculated (isolated molecules, 298.15 K, bond dissociation enthalpies in kJ/mol, machine-learned potential, ±2 kJ/mol)

CS(=O)(=O)CC(=O)OCC1CC1 + O (water) → CS(=O)(=O)CO + O=COCC1CC1; broken C-C in CS(=O)(=O)CC(=O)OCC1CC1 393.4, O-H in O (water) 496.4; formed C-O in CS(=O)(=O)CO 406.3, C-H in O=COCC1CC1 413.1; ΔH 889.8 - 819.4 = 70.4 kJ/mol

CS(=O)(=O)CC(=O)OCCN + Cl (hydrogen chloride) → CS(=O)(=O)CC(=O)OC(Cl)CN + [H][H] (hydrogen); broken C-H in CS(=O)(=O)CC(=O)OCCN 416.7, Cl-H in Cl (hydrogen chloride) 431.1; formed C-Cl in CS(=O)(=O)CC(=O)OC(Cl)CN 353.9, H-H in [H][H] (hydrogen) 435.4; ΔH 847.8 - 789.3 = 58.5 kJ/mol